Molecules relaxed and distorted: calculated positions (Å); atoms in the order of the SMILES, hydrogens last

# NC(=O)/C(=C/S)C1CC1

Relaxed:
18
positions
N 1.747 0.430 1.647
C 0.528 -0.156 1.784
O 0.062 -0.426 2.878
C -0.169 -0.480 0.498
C -1.298 -1.195 0.621
S -2.237 -1.778 -0.726
C 0.413 -0.092 -0.815
C -0.442 0.603 -1.843
C 0.646 1.365 -1.147
H 2.066 0.762 0.759
H 2.222 0.710 2.485
H -1.639 -1.447 1.616
H -3.161 -2.393 0.016
H 1.150 -0.780 -1.213
H -1.458 0.833 -1.564
H -0.298 0.335 -2.877
H 0.340 2.093 -0.411
H 1.530 1.621 -1.711

1.084 eV higher:
18
positions
N 1.790 0.353 1.609
C 0.565 -0.159 1.803
O 0.025 -0.428 2.859
C -0.158 -0.418 0.501
C -1.305 -1.203 0.637
S -2.162 -1.780 -0.740
C 0.334 -0.057 -0.794
C -0.515 0.679 -1.849
C 0.638 1.358 -1.119
H 2.167 0.729 0.823
H 2.230 0.699 2.490
H -1.599 -1.438 1.554
H -3.178 -2.368 0.042
H 1.151 -0.783 -1.249
H -1.469 0.832 -1.611
H -0.291 0.320 -2.912
H 0.329 2.137 -0.418
H 1.566 1.625 -1.666

# C[S@](=O)N(C(N)=O)C(=O)O

4.567 eV higher:
16
positions
C 1.854 -1.000 -0.396
S 0.262 -1.518 0.251
O -0.446 -2.156 -0.983
N -0.181 0.104 0.519
C -1.184 0.841 -0.344
N -1.375 0.419 -1.659
O -1.812 1.879 0.253
C 0.085 0.494 1.840
O 0.846 -0.232 2.310
O -0.486 1.740 2.228
H 1.607 -0.441 -1.285
H 2.424 -1.870 -0.831
H 2.464 -0.416 0.337
H -1.958 0.891 -1.970
H -1.228 -0.690 -1.713
H -0.850 1.982 1.535

Relaxed:
16
positions
C 1.850 -0.994 -0.482
S 0.290 -1.550 0.196
O -0.473 -2.076 -0.951
N -0.357 0.048 0.552
C -1.166 0.829 -0.293
N -1.356 0.370 -1.538
O -1.634 1.894 0.104
C 0.107 0.499 1.819
O 0.946 -0.154 2.386
O -0.411 1.611 2.278
H 1.643 -0.360 -1.341
H 2.383 -1.892 -0.786
H 2.395 -0.468 0.298
H -2.033 0.879 -2.076
H -1.156 -0.602 -1.745
H -1.026 1.967 1.583

# C=CC[C@H]1O[C@@H]1OC(C)=O

Relaxed:
20
positions
C -0.668 3.418 -2.319
C 0.112 2.665 -1.546
C -0.358 1.966 -0.307
C -0.164 0.481 -0.411
O 1.203 0.013 -0.282
C 0.272 -0.328 0.711
O -0.132 -1.665 0.718
C 0.551 -2.465 1.585
C 0.100 -3.886 1.458
O 1.400 -2.056 2.328
H -1.711 3.578 -2.078
H -0.284 3.899 -3.207
H 1.153 2.521 -1.808
H 0.202 2.325 0.560
H -1.415 2.179 -0.137
H -0.712 -0.029 -1.196
H 0.460 0.076 1.695
H 0.499 -4.295 0.531
H -0.985 -3.936 1.405
H 0.474 -4.459 2.298

1.856 eV higher:
20
positions
C -0.643 3.463 -2.281
C 0.046 2.684 -1.563
C -0.396 1.985 -0.262
C -0.216 0.479 -0.343
O 1.215 -0.040 -0.311
C 0.314 -0.375 0.682
O -0.146 -1.569 0.725
C 0.623 -2.412 1.666
C 0.035 -3.868 1.416
O 1.423 -2.025 2.314
H -1.709 3.609 -2.146
H -0.294 3.870 -3.167
H 1.122 2.546 -1.810
H 0.166 2.279 0.522
H -1.422 2.168 -0.166
H -0.697 0.059 -1.227
H 0.465 0.114 1.663
H 0.466 -4.316 0.583
H -0.996 -3.991 1.372
H 0.486 -4.433 2.313